Computed bond lengths and angles (gas phase, atoms numbered as in the SMILES, hydrogens last)

CC(=C=O)c1ccco1:

{"bond": "C1-C2", "length_angstrom": 1.506}
{"bond": "C2=C3", "length_angstrom": 1.321}
{"bond": "C3=O4", "length_angstrom": 1.162}
{"bond": "C2-C5", "length_angstrom": 1.447}
{"bond": "C5:C6", "length_angstrom": 1.361}
{"bond": "C6:C7", "length_angstrom": 1.434}
{"bond": "C7:C8", "length_angstrom": 1.352}
{"bond": "C8:O9", "length_angstrom": 1.366}
{"bond": "O9:C5", "length_angstrom": 1.361}

{"angle": "C1-C2-C3", "value_degrees": 120.2}
{"angle": "C1-C2-C5", "value_degrees": 119.7}
{"angle": "C3-C2-C5", "value_degrees": 120.1}
{"angle": "C2-C3-O4", "value_degrees": 178.6}
{"angle": "C2-C5-C6", "value_degrees": 131.7}
{"angle": "C2-C5-O9", "value_degrees": 117.8}
{"angle": "C6-C5-O9", "value_degrees": 110.5}
{"angle": "C5-C6-C7", "value_degrees": 105.9}
{"angle": "C6-C7-C8", "value_degrees": 106.4}
{"angle": "C7-C8-O9", "value_degrees": 110.5}
{"angle": "C8-O9-C5", "value_degrees": 106.8}

CC(C)(C)c1cnc(C(F)(F)F)nn1:

{"bond": "C1-C2", "length_angstrom": 1.525}
{"bond": "C2-C3", "length_angstrom": 1.533}
{"bond": "C2-C4", "length_angstrom": 1.533}
{"bond": "C2-C5", "length_angstrom": 1.515}
{"bond": "C5:C6", "length_angstrom": 1.410}
{"bond": "C6:N7", "length_angstrom": 1.314}
{"bond": "N7:C8", "length_angstrom": 1.341}
{"bond": "C8-C9", "length_angstrom": 1.517}
{"bond": "C9-F10", "length_angstrom": 1.323}
{"bond": "C9-F11", "length_angstrom": 1.335}
{"bond": "C9-F12", "length_angstrom": 1.335}
{"bond": "C8:N13", "length_angstrom": 1.315}
{"bond": "N13:N14", "length_angstrom": 1.341}
{"bond": "N14:C5", "length_angstrom": 1.325}

{"angle": "C1-C2-C3", "value_degrees": 109.3}
{"angle": "C1-C2-C4", "value_degrees": 109.4}
{"angle": "C1-C2-C5", "value_degrees": 111.0}
{"angle": "C3-C2-C4", "value_degrees": 109.6}
{"angle": "C3-C2-C5", "value_degrees": 108.6}
{"angle": "C4-C2-C5", "value_degrees": 108.9}
{"angle": "C2-C5-C6", "value_degrees": 121.3}
{"angle": "C2-C5-N14", "value_degrees": 118.8}
{"angle": "C6-C5-N14", "value_degrees": 119.9}
{"angle": "C5-C6-N7", "value_degrees": 121.6}
{"angle": "C6-N7-C8", "value_degrees": 114.0}
{"angle": "N7-C8-C9", "value_degrees": 114.9}
{"angle": "N7-C8-N13", "value_degrees": 127.6}
{"angle": "C9-C8-N13", "value_degrees": 117.5}

O/N=C/N(O)c1nnon1:

{"bond": "O1-N2", "length_angstrom": 1.397}
{"bond": "N2=C3", "length_angstrom": 1.274}
{"bond": "C3-N4", "length_angstrom": 1.382}
{"bond": "N4-O5", "length_angstrom": 1.394}
{"bond": "N4-C6", "length_angstrom": 1.369}
{"bond": "C6:N7", "length_angstrom": 1.379}
{"bond": "N7:N8", "length_angstrom": 1.259}
{"bond": "N8:O9", "length_angstrom": 1.369}
{"bond": "O9:N10", "length_angstrom": 1.375}
{"bond": "N10:C6", "length_angstrom": 1.300}

{"angle": "O1-N2-C3", "value_degrees": 110.8}
{"angle": "N2-C3-N4", "value_degrees": 117.1}
{"angle": "C3-N4-O5", "value_degrees": 116.2}
{"angle": "C3-N4-C6", "value_degrees": 121.2}
{"angle": "O5-N4-C6", "value_degrees": 113.2}
{"angle": "N4-C6-N7", "value_degrees": 120.8}
{"angle": "N4-C6-N10", "value_degrees": 126.0}
{"angle": "N7-C6-N10", "value_degrees": 113.0}
{"angle": "C6-N7-N8", "value_degrees": 106.3}
{"angle": "N7-N8-O9", "value_degrees": 108.8}
{"angle": "N8-O9-N10", "value_degrees": 109.5}
{"angle": "O9-N10-C6", "value_degrees": 102.4}

NCc1ccc(C2CCC2)s1:

{"bond": "N1-C2", "length_angstrom": 1.463}
{"bond": "C2-C3", "length_angstrom": 1.500}
{"bond": "C3:C4", "length_angstrom": 1.366}
{"bond": "C4:C5", "length_angstrom": 1.424}
{"bond": "C5:C6", "length_angstrom": 1.367}
{"bond": "C6-C7", "length_angstrom": 1.486}
{"bond": "C7-C8", "length_angstrom": 1.551}
{"bond": "C8-C9", "length_angstrom": 1.543}
{"bond": "C9-C10", "length_angstrom": 1.544}
{"bond": "C6:S11", "length_angstrom": 1.729}
{"bond": "S11:C3", "length_angstrom": 1.725}
{"bond": "C10-C7", "length_angstrom": 1.550}

{"angle": "N1-C2-C3", "value_degrees": 115.8}
{"angle": "C2-C3-C4", "value_degrees": 128.3}
{"angle": "C2-C3-S11", "value_degrees": 121.2}
{"angle": "C4-C3-S11", "value_degrees": 110.5}
{"angle": "C3-C4-C5", "value_degrees": 113.1}
{"angle": "C4-C5-C6", "value_degrees": 113.3}
{"angle": "C5-C6-C7", "value_degrees": 128.4}
{"angle": "C5-C6-S11", "value_degrees": 110.2}
{"angle": "C7-C6-S11", "value_degrees": 121.4}
{"angle": "C6-C7-C8", "value_degrees": 120.0}
{"angle": "C6-C7-C10", "value_degrees": 120.4}
{"angle": "C8-C7-C10", "value_degrees": 87.6}
{"angle": "C7-C8-C9", "value_degrees": 88.3}
{"angle": "C8-C9-C10", "value_degrees": 88.1}

O=CC[C@@H](Cc1ccncc1)Oc1ccccc1:

{"bond": "O1=C2", "length_angstrom": 1.208}
{"bond": "C2-C3", "length_angstrom": 1.499}
{"bond": "C3-C4", "length_angstrom": 1.516}
{"bond": "C4-C5", "length_angstrom": 1.534}
{"bond": "C5-C6", "length_angstrom": 1.501}
{"bond": "C6:C7", "length_angstrom": 1.393}
{"bond": "C7:C8", "length_angstrom": 1.389}
{"bond": "C8:N9", "length_angstrom": 1.336}
{"bond": "N9:C10", "length_angstrom": 1.335}
{"bond": "C10:C11", "length_angstrom": 1.390}
{"bond": "C4-O12", "length_angstrom": 1.426}
{"bond": "O12-C13", "length_angstrom": 1.365}
{"bond": "C13:C14", "length_angstrom": 1.396}
{"bond": "C14:C15", "length_angstrom": 1.386}
{"bond": "C15:C16", "length_angstrom": 1.393}
{"bond": "C16:C17", "length_angstrom": 1.387}
{"bond": "C17:C18", "length_angstrom": 1.394}
{"bond": "C11:C6", "length_angstrom": 1.392}
{"bond": "C18:C13", "length_angstrom": 1.392}

{"angle": "O1-C2-C3", "value_degrees": 124.8}
{"angle": "C2-C3-C4", "value_degrees": 114.8}
{"angle": "C3-C4-C5", "value_degrees": 113.9}
{"angle": "C3-C4-O12", "value_degrees": 104.2}
{"angle": "C5-C4-O12", "value_degrees": 111.2}
{"angle": "C4-C5-C6", "value_degrees": 113.1}
{"angle": "C5-C6-C7", "value_degrees": 121.7}
{"angle": "C5-C6-C11", "value_degrees": 121.2}
{"angle": "C7-C6-C11", "value_degrees": 117.1}
{"angle": "C6-C7-C8", "value_degrees": 119.2}
{"angle": "C7-C8-N9", "value_degrees": 124.0}
{"angle": "C8-N9-C10", "value_degrees": 116.5}
{"angle": "N9-C10-C11", "value_degrees": 123.8}
{"angle": "C10-C11-C6", "value_degrees": 119.4}

C[C@@H](O[C@@H]1CCCCO1)C(C)(C)C:

{"bond": "C1-C2", "length_angstrom": 1.518}
{"bond": "C2-O3", "length_angstrom": 1.433}
{"bond": "O3-C4", "length_angstrom": 1.400}
{"bond": "C4-C5", "length_angstrom": 1.518}
{"bond": "C5-C6", "length_angstrom": 1.524}
{"bond": "C6-C7", "length_angstrom": 1.524}
{"bond": "C7-C8", "length_angstrom": 1.516}
{"bond": "C8-O9", "length_angstrom": 1.427}
{"bond": "C2-C10", "length_angstrom": 1.539}
{"bond": "C10-C11", "length_angstrom": 1.527}
{"bond": "C10-C12", "length_angstrom": 1.528}
{"bond": "C10-C13", "length_angstrom": 1.528}
{"bond": "O9-C4", "length_angstrom": 1.411}

{"angle": "C1-C2-O3", "value_degrees": 109.0}
{"angle": "C1-C2-C10", "value_degrees": 115.3}
{"angle": "O3-C2-C10", "value_degrees": 108.1}
{"angle": "C2-O3-C4", "value_degrees": 114.8}
{"angle": "O3-C4-C5", "value_degrees": 107.8}
{"angle": "O3-C4-O9", "value_degrees": 112.1}
{"angle": "C5-C4-O9", "value_degrees": 112.0}
{"angle": "C4-C5-C6", "value_degrees": 111.2}
{"angle": "C5-C6-C7", "value_degrees": 109.1}
{"angle": "C6-C7-C8", "value_degrees": 109.4}
{"angle": "C7-C8-O9", "value_degrees": 111.7}
{"angle": "C8-O9-C4", "value_degrees": 113.4}
{"angle": "C2-C10-C11", "value_degrees": 111.1}
{"angle": "C2-C10-C12", "value_degrees": 109.7}